**Effects of one substituent, calculated (isolated molecules, 298.15 K, ±0.03 eV)**

**Addition of methanol to the carbonyl group with CO**

| substituent | molecule | product | reaction enthalpy (eV) |
| --- | --- | --- | --- |
| carboxymethyl | CC(C)CC(=O)CC(=O)O | COC(O)(CC(=O)O)CC(C)C | -0.403 |
| fluoromethyl | CC(C)CC(=O)CF | COC(O)(CF)CC(C)C | -0.341 |
| benzyl | CC(C)CC(=O)Cc1ccccc1 | COC(O)(Cc1ccccc1)CC(C)C | -0.318 |
| 2-hydroxyethyl | CC(C)CC(=O)CCO | COC(O)(CCO)CC(C)C | -0.243 |
| vinyl | C=CC(=O)CC(C)C | C=CC(O)(CC(C)C)OC | -0.230 |

**Bond dissociation enthalpy**

| substituent | molecule | product | bond dissociation enthalpy (eV) |
| --- | --- | --- | --- |
| methyl | Cc1cccc2ccc(C(=O)O)cc12 | Cc1c[c]cc2ccc(C(=O)O)cc12 + [H] | 4.886 |
| mercapto | O=C(O)c1ccc2cccc(S)c2c1 | O=C(O)c1ccc2c[c]cc(S)c2c1 + [H] | 4.889 |
| hydroxymethyl | O=C(O)c1ccc2cccc(CO)c2c1 | O=C(O)c1ccc2c[c]cc(CO)c2c1 + [H] | 4.894 |
| formyl | O=Cc1cccc2ccc(C(=O)O)cc12 | O=Cc1c[c]cc2ccc(C(=O)O)cc12 + [H] | 4.914 |
| methylsulfonyl | CS(=O)(=O)c1cccc2ccc(C(=O)O)cc12 | CS(=O)(=O)c1c[c]cc2ccc(C(=O)O)cc12 + [H] | 4.919 |

**Deprotonation enthalpy**

| substituent | molecule | product | deprotonation enthalpy (eV) |
| --- | --- | --- | --- |
| formyl | CC(C)(C)N1CC(C=O)CC1=O | CC(C)(C)N1C[C-](C=O)CC1=O | 15.378 |
| carboxy | CC(C)(C)N1CC(C(=O)O)CC1=O | CC(C)(C)N1C[C-](C(=O)O)CC1=O | 15.530 |
| methylsulfonyl | CC(C)(C)N1CC(S(C)(=O)=O)CC1=O | CC(C)(C)N1C[C-](S(C)(=O)=O)CC1=O | 15.591 |
| methoxycarbonyl | COC(=O)C1CC(=O)N(C(C)(C)C)C1 | COC(=O)[C-]1CC(=O)N(C(C)(C)C)C1 | 15.674 |
| cyano | CC(C)(C)N1CC(C#N)CC1=O | CC(C)(C)N1C[C-](C#N)CC1=O | 15.799 |